**Computed reaction enthalpies from bond strengths (isolated molecules, 298.15 K, bond dissociation enthalpies in kcal/mol, machine-learned potential, ±0.5 kcal/mol)**

C#CC1CCN(C=C)C1 + hydrogen peroxide (OO) -> water (O) + C#CC1CCN(C(=C)O)C1: ΔH -69.9 kcal/mol
  broken: H-C in C#CC1CCN(C=C)C1 106.6, O-O in hydrogen peroxide (OO) 50.1
  formed: H-O in water (O) 118.6, C-O in C#CC1CCN(C(=C)O)C1 108.0

C#CC1CCN(C=O)C1 + hydrogen fluoride (F) -> C#CC1CCN(F)C1 + formaldehyde (C=O): ΔH 70.8 kcal/mol
  broken: N-C in C#CC1CCN(C=O)C1 91.5, F-H in hydrogen fluoride (F) 136.3
  formed: N-F in C#CC1CCN(F)C1 68.9, C-H in formaldehyde (C=O) 88.1